Calculated enthalpies of homolysis (gas phase, 298.15 K, some bonds left out, machine-learned potential, ±2 kJ/mol)

COCC(N)CCN:

{"bond": "C-O", "radicals_formed": "methyl radical, [CH3] + NCCC(N)C[O]", "enthalpy_of_homolysis_kj_per_mol": 349.1}
{"bond": "C-O", "radicals_formed": "methoxy radical, C[O] + [CH2]C(N)CCN", "enthalpy_of_homolysis_kj_per_mol": 364.7}
{"bond": "C-C", "radicals_formed": "[CH2]OC + N[CH]CCN", "enthalpy_of_homolysis_kj_per_mol": 340.0}
{"bond": "C-N", "radicals_formed": "COC[CH]CCN + amino radical, [NH2]", "enthalpy_of_homolysis_kj_per_mol": 366.5}
{"bond": "C-C", "radicals_formed": "COC[CH]N + [CH2]CN", "enthalpy_of_homolysis_kj_per_mol": 349.4}
{"bond": "C-C", "radicals_formed": "[CH2]C(N)COC + [CH2]N", "enthalpy_of_homolysis_kj_per_mol": 346.3}
{"bond": "C-N", "radicals_formed": "[CH2]CC(N)COC + amino radical, [NH2]", "enthalpy_of_homolysis_kj_per_mol": 359.2}
{"bond": "C-H", "radicals_formed": "[CH2]OCC(N)CCN + hydrogen atom, [H]", "enthalpy_of_homolysis_kj_per_mol": 402.5}
{"bond": "C-H", "radicals_formed": "CO[CH]C(N)CCN + hydrogen atom, [H]", "enthalpy_of_homolysis_kj_per_mol": 401.1}
{"bond": "C-H", "radicals_formed": "COC[C](N)CCN + hydrogen atom, [H]", "enthalpy_of_homolysis_kj_per_mol": 377.5}
{"bond": "N-H", "radicals_formed": "COCC([NH])CCN + hydrogen atom, [H]", "enthalpy_of_homolysis_kj_per_mol": 422.1}
{"bond": "C-H", "radicals_formed": "COCC(N)[CH]CN + hydrogen atom, [H]", "enthalpy_of_homolysis_kj_per_mol": 420.0}
{"bond": "C-H", "radicals_formed": "COCC(N)C[CH]N + hydrogen atom, [H]", "enthalpy_of_homolysis_kj_per_mol": 378.9}
{"bond": "N-H", "radicals_formed": "COCC(N)CC[NH] + hydrogen atom, [H]", "enthalpy_of_homolysis_kj_per_mol": 418.5}

CC(=O)Nc1nc(C#N)co1:

{"bond": "C-C", "radicals_formed": "methyl radical, [CH3] + N#Cc1coc(N[C]=O)n1", "enthalpy_of_homolysis_kj_per_mol": 380.6}
{"bond": "C-N", "radicals_formed": "acetyl radical, C[C]=O + N#Cc1coc([NH])n1", "enthalpy_of_homolysis_kj_per_mol": 335.9}
{"bond": "C-N", "radicals_formed": "CC([NH])=O + N#Cc1co[c]n1", "enthalpy_of_homolysis_kj_per_mol": 499.1}
{"bond": "C-C", "radicals_formed": "CC(=O)Nc1n[c]co1 + [C]#N", "enthalpy_of_homolysis_kj_per_mol": 574.2}
{"bond": "C-H", "radicals_formed": "[CH2]C(=O)Nc1nc(C#N)co1 + hydrogen atom, [H]", "enthalpy_of_homolysis_kj_per_mol": 410.0}
{"bond": "N-H", "radicals_formed": "CC(=O)[N]c1nc(C#N)co1 + hydrogen atom, [H]", "enthalpy_of_homolysis_kj_per_mol": 410.2}
{"bond": "C-H", "radicals_formed": "CC(=O)Nc1nc(C#N)[c]o1 + hydrogen atom, [H]", "enthalpy_of_homolysis_kj_per_mol": 516.9}

FC(F)(F)N1CCN(Br)CC1:

{"bond": "C-F", "radicals_formed": "fluorine atom, [F] + F[C](F)N1CCN(Br)CC1", "enthalpy_of_homolysis_kj_per_mol": 519.0}
{"bond": "C-N", "radicals_formed": "F[C](F)F + BrN1CC[N]CC1", "enthalpy_of_homolysis_kj_per_mol": 401.2}
{"bond": "Br-N", "radicals_formed": "FC(F)(F)N1CC[N]CC1 + bromine atom, [Br]", "enthalpy_of_homolysis_kj_per_mol": 199.7}
{"bond": "C-H", "radicals_formed": "FC(F)(F)N1[CH]CN(Br)CC1 + hydrogen atom, [H]", "enthalpy_of_homolysis_kj_per_mol": 398.3}

CN(C)C1CCC(C(F)F)CC1:

{"bond": "C-N", "radicals_formed": "methyl radical, [CH3] + C[N]C1CCC(C(F)F)CC1", "enthalpy_of_homolysis_kj_per_mol": 320.5}
{"bond": "C-N", "radicals_formed": "C[N]C + FC(F)C1CC[CH]CC1", "enthalpy_of_homolysis_kj_per_mol": 325.6}
{"bond": "C-C", "radicals_formed": "CN(C)C1CC[CH]CC1 + F[CH]F", "enthalpy_of_homolysis_kj_per_mol": 399.7}
{"bond": "C-F", "radicals_formed": "CN(C)C1CCC([CH]F)CC1 + fluorine atom, [F]", "enthalpy_of_homolysis_kj_per_mol": 510.1}
{"bond": "C-H", "radicals_formed": "[CH2]N(C)C1CCC(C(F)F)CC1 + hydrogen atom, [H]", "enthalpy_of_homolysis_kj_per_mol": 388.5}
{"bond": "C-H", "radicals_formed": "CN(C)[C]1CCC(C(F)F)CC1 + hydrogen atom, [H]", "enthalpy_of_homolysis_kj_per_mol": 383.9}
{"bond": "C-H", "radicals_formed": "CN(C)C1[CH]CC(C(F)F)CC1 + hydrogen atom, [H]", "enthalpy_of_homolysis_kj_per_mol": 413.6}
{"bond": "C-H", "radicals_formed": "CN(C)C1C[CH]C(C(F)F)CC1 + hydrogen atom, [H]", "enthalpy_of_homolysis_kj_per_mol": 416.2}
{"bond": "C-H", "radicals_formed": "CN(C)C1CC[C](C(F)F)CC1 + hydrogen atom, [H]", "enthalpy_of_homolysis_kj_per_mol": 413.7}
{"bond": "C-H", "radicals_formed": "CN(C)C1CCC([C](F)F)CC1 + hydrogen atom, [H]", "enthalpy_of_homolysis_kj_per_mol": 424.0}